Heats of reaction, calculated (gas phase, 298.15 K, from a machine-learned potential, ±4 kJ/mol)

reaction: type; ΔH (kJ/mol)
NC(=O)c1cc2cccc(CO)c2[nH]1 + ClCl → NC(=O)c1cc2c(Cl)ccc(CO)c2[nH]1 + Cl: chlorination of the aromatic ring; -127
NC(=O)c1cc2cccc(CO)c2[nH]1 + C → CO + Cc1cccc2cc(C(N)=O)[nH]c12: exchange of groups with methane; 24
NC(=O)c1cc2cccc(CO)c2[nH]1 + ClCl → NC(=O)c1[nH]c2c(CO)cccc2c1Cl + Cl: chlorination of the aromatic ring; -120
NC(=O)c1cc2cccc(CO)c2[nH]1 + ClCl → NC(=O)c1cc2cccc(C(O)Cl)c2[nH]1 + Cl: chlorination of a saturated carbon; -136
NC(=O)c1cc2cccc(CO)c2[nH]1 + C → Cc1cc2cccc(CO)c2[nH]1 + NC=O: exchange of groups with methane; 40
NC(=O)c1cc2cccc(CO)c2[nH]1 + O[N+](=O)[O-] → NC(=O)c1cc2cc([N+](=O)[O-])cc(CO)c2[nH]1 + O: nitration of the aromatic ring with nitric acid; -134
NC(=O)c1cc2cccc(CO)c2[nH]1 + O[N+](=O)[O-] → NC(=O)c1cc2c([N+](=O)[O-])ccc(CO)c2[nH]1 + O: nitration of the aromatic ring with nitric acid; -131
NC(=O)c1cc2cccc(Cl)c2[nH]1 + ClCl → NC(=O)c1[nH]c2c(Cl)cccc2c1Cl + Cl: chlorination of the aromatic ring; -119
NC(=O)c1cc2cccc(Cl)c2[nH]1 + C → Cc1cc2cccc(Cl)c2[nH]1 + NC=O: exchange of groups with methane; 40
NC(=O)c1cc2cccc(Cl)c2[nH]1 + ClCl → NC(=O)c1cc2ccc(Cl)c(Cl)c2[nH]1 + Cl: chlorination of the aromatic ring; -114
NC(=O)c1cc2cccc(Cl)c2[nH]1 + O[N+](=O)[O-] → NC(=O)c1[nH]c2c(Cl)cccc2c1[N+](=O)[O-] + O: nitration of the aromatic ring with nitric acid; -126
NC(=O)c1cc2cccc(Cl)c2[nH]1 + O → N + O=C(O)c1cc2cccc(Cl)c2[nH]1: hydrolysis of the C(=O)-N bond; 6
NC(=O)c1cc2cccc(Cl)c2[nH]1 + O[N+](=O)[O-] → NC(=O)c1cc2c([N+](=O)[O-])ccc(Cl)c2[nH]1 + O: nitration of the aromatic ring with nitric acid; -128
NC(=O)c1cc2cccc(N)c2[nH]1 + O[N+](=O)[O-] → NC(=O)c1cc2ccc([N+](=O)[O-])c(N)c2[nH]1 + O: nitration of the aromatic ring with nitric acid; -139
NC(=O)c1cc2cccc(N)c2[nH]1 + O[N+](=O)[O-] → NC(=O)c1cc2c([N+](=O)[O-])ccc(N)c2[nH]1 + O: nitration of the aromatic ring with nitric acid; -139
NC(=O)c1cc2cccc(N)c2[nH]1 + ClCl → NC(=O)c1cc2ccc(Cl)c(N)c2[nH]1 + Cl: chlorination of the aromatic ring; -128
NC(=O)c1cc2cccc(N)c2[nH]1 + C → Cc1cc2cccc(N)c2[nH]1 + NC=O: exchange of groups with methane; 45
NC(=O)c1cc2cccc(N)c2[nH]1 + O → N + Nc1cccc2cc(C(=O)O)[nH]c12: hydrolysis of the C(=O)-N bond; 6
NC(=O)c1cc2cccc(N)c2[nH]1 + ClCl → NC(=O)c1cc2c(Cl)ccc(N)c2[nH]1 + Cl: chlorination of the aromatic ring; -125
NC(=O)c1cc2cccc(S)c2[nH]1 + C → Cc1cc2cccc(S)c2[nH]1 + NC=O: exchange of groups with methane; 41
NC(=O)c1cc2cccc(S)c2[nH]1 + O[N+](=O)[O-] → NC(=O)c1cc2c([N+](=O)[O-])ccc(S)c2[nH]1 + O: nitration of the aromatic ring with nitric acid; -129
NC(=O)c1cc2cccc(S)c2[nH]1 + O[N+](=O)[O-] → NC(=O)c1cc2cc([N+](=O)[O-])cc(S)c2[nH]1 + O: nitration of the aromatic ring with nitric acid; -129
NC(=O)c1cc2cccc(S)c2[nH]1 + ClCl → NC(=O)c1[nH]c2c(S)cccc2c1Cl + Cl: chlorination of the aromatic ring; -119
NC(=O)c1cc2cccc(S)c2[nH]1 + O → N + O=C(O)c1cc2cccc(S)c2[nH]1: hydrolysis of the C(=O)-N bond; 6
NC(=O)c1cc2cccc([N+](=O)[O-])c2[nH]1 + ClCl → NC(=O)c1cc2ccc(Cl)c([N+](=O)[O-])c2[nH]1 + Cl: chlorination of the aromatic ring; -89
NC(=O)c1cc2cccc([N+](=O)[O-])c2[nH]1 + O[N+](=O)[O-] → NC(=O)c1[nH]c2c([N+](=O)[O-])cccc2c1[N+](=O)[O-] + O: nitration of the aromatic ring with nitric acid; -121
NC(=O)c1cc2cccc([N+](=O)[O-])c2[nH]1 + 3 [H][H] → NC(=O)c1cc2cccc(N)c2[nH]1 + 2 O: reduction of the nitro group with hydrogen; -447
NC(=O)c1cc2cccc([N+](=O)[O-])c2[nH]1 + C → Cc1cc2cccc([N+](=O)[O-])c2[nH]1 + NC=O: exchange of groups with methane; 33
NC(=O)c1cc2cccc([N+](=O)[O-])c2[nH]1 + O[N+](=O)[O-] → NC(=O)c1cc2c([N+](=O)[O-])ccc([N+](=O)[O-])c2[nH]1 + O: nitration of the aromatic ring with nitric acid; -118
NC(=O)c1cc2cccc([N+](=O)[O-])c2[nH]1 + O → N + O=C(O)c1cc2cccc([N+](=O)[O-])c2[nH]1: hydrolysis of the C(=O)-N bond; 6
NC(=O)c1cccc2cc(Br)[nH]c12 + O → N + O=C(O)c1cccc2cc(Br)[nH]c12: hydrolysis of the C(=O)-N bond; 3
NC(=O)c1cccc2cc(Br)[nH]c12 + ClCl → NC(=O)c1ccc(Cl)c2cc(Br)[nH]c12 + Cl: chlorination of the aromatic ring; -125
NC(=O)c1cccc2cc(Br)[nH]c12 + ClCl → NC(=O)c1cc(Cl)cc2cc(Br)[nH]c12 + Cl: chlorination of the aromatic ring; -120
NC(=O)c1cccc2cc(Br)[nH]c12 + O[N+](=O)[O-] → NC(=O)c1c([N+](=O)[O-])ccc2cc(Br)[nH]c12 + O: nitration of the aromatic ring with nitric acid; -103
NC(=O)c1cccc2cc(Br)[nH]c12 + O[N+](=O)[O-] → NC(=O)c1cc([N+](=O)[O-])cc2cc(Br)[nH]c12 + O: nitration of the aromatic ring with nitric acid; -132
NC(=O)c1cccc2cc(Br)[nH]c12 + Cl → NC(=O)c1cccc2cc(Cl)[nH]c12 + Br: exchange of bromine for chlorine; 4
NC(=O)c1cccc2cc(C(F)(F)F)[nH]c12 + C → Cc1cccc2cc(C(F)(F)F)[nH]c12 + NC=O: exchange of groups with methane; 52
NC(=O)c1cccc2cc(C(F)(F)F)[nH]c12 + O → N + O=C(O)c1cccc2cc(C(F)(F)F)[nH]c12: hydrolysis of the C(=O)-N bond; 3
NC(=O)c1cccc2cc(C(F)(F)F)[nH]c12 + O[N+](=O)[O-] → NC(=O)c1cc([N+](=O)[O-])cc2cc(C(F)(F)F)[nH]c12 + O: nitration of the aromatic ring with nitric acid; -129
NC(=O)c1cccc2cc(C(F)(F)F)[nH]c12 + C → Cc1cc2cccc(C(N)=O)c2[nH]1 + FC(F)F: exchange of groups with methane; 9
NC(=O)c1cccc2cc(C(F)(F)F)[nH]c12 + ClCl → NC(=O)c1ccc(Cl)c2cc(C(F)(F)F)[nH]c12 + Cl: chlorination of the aromatic ring; -124
NC(=O)c1cccc2cc(C(F)(F)F)[nH]c12 + O[N+](=O)[O-] → NC(=O)c1ccc([N+](=O)[O-])c2cc(C(F)(F)F)[nH]c12 + O: nitration of the aromatic ring with nitric acid; -120
NC(=O)c1cccc2cc(C(F)(F)F)[nH]c12 + ClCl → NC(=O)c1cccc2c(Cl)c(C(F)(F)F)[nH]c12 + Cl: chlorination of the aromatic ring; -106
NC(=O)c1cccc2cc(Cl)[nH]c12 + ClCl → NC(=O)c1ccc(Cl)c2cc(Cl)[nH]c12 + Cl: chlorination of the aromatic ring; -125
NC(=O)c1cccc2cc(Cl)[nH]c12 + O → N + O=C(O)c1cccc2cc(Cl)[nH]c12: hydrolysis of the C(=O)-N bond; 3
NC(=O)c1cccc2cc(Cl)[nH]c12 + O[N+](=O)[O-] → NC(=O)c1cc([N+](=O)[O-])cc2cc(Cl)[nH]c12 + O: nitration of the aromatic ring with nitric acid; -132
NC(=O)c1cccc2cc(Cl)[nH]c12 + O[N+](=O)[O-] → NC(=O)c1c([N+](=O)[O-])ccc2cc(Cl)[nH]c12 + O: nitration of the aromatic ring with nitric acid; -103
NC(=O)c1cccc2cc(Cl)[nH]c12 + ClCl → NC(=O)c1cccc2c(Cl)c(Cl)[nH]c12 + Cl: chlorination of the aromatic ring; -111
NC(=O)c1cccc2cc(Cl)[nH]c12 + C → Cc1cccc2cc(Cl)[nH]c12 + NC=O: exchange of groups with methane; 53
NC(=O)c1cccc2cc(F)[nH]c12 + O → N + O=C(O)c1cccc2cc(F)[nH]c12: hydrolysis of the C(=O)-N bond; 3
NC(=O)c1cccc2cc(F)[nH]c12 + ClCl → NC(=O)c1ccc(Cl)c2cc(F)[nH]c12 + Cl: chlorination of the aromatic ring; -125
NC(=O)c1cccc2cc(F)[nH]c12 + O[N+](=O)[O-] → NC(=O)c1cc([N+](=O)[O-])cc2cc(F)[nH]c12 + O: nitration of the aromatic ring with nitric acid; -132
NC(=O)c1cccc2cc(F)[nH]c12 + O[N+](=O)[O-] → NC(=O)c1c([N+](=O)[O-])ccc2cc(F)[nH]c12 + O: nitration of the aromatic ring with nitric acid; -104
NC(=O)c1cccc2cc(F)[nH]c12 + C → Cc1cccc2cc(F)[nH]c12 + NC=O: exchange of groups with methane; 55
NC(=O)c1cccc2cc(F)[nH]c12 + ClCl → NC(=O)c1cc(Cl)cc2cc(F)[nH]c12 + Cl: chlorination of the aromatic ring; -120
NCc1cc2cccc(C(=O)O)c2[nH]1 + ClCl → NCc1cc2c(Cl)ccc(C(=O)O)c2[nH]1 + Cl: chlorination of the aromatic ring; -127
NCc1cc2cccc(C(=O)O)c2[nH]1 → NCc1cc2ccccc2[nH]1 + O=C=O: loss of carbon dioxide; 1
NCc1cc2cccc(C(=O)O)c2[nH]1 + O[N+](=O)[O-] → NCc1cc2cc([N+](=O)[O-])cc(C(=O)O)c2[nH]1 + O: nitration of the aromatic ring with nitric acid; -132
NCc1cc2cccc(C(=O)O)c2[nH]1 + C → CN + Cc1cc2cccc(C(=O)O)c2[nH]1: exchange of groups with methane; 19
NCc1cc2cccc(C(=O)O)c2[nH]1 + CN → CNC(=O)c1cccc2cc(CN)[nH]c12 + O: condensation of the acid with methylamine; -25
NCc1cc2cccc(C(=O)O)c2[nH]1 + ClCl → NCc1cc2cc(Cl)cc(C(=O)O)c2[nH]1 + Cl: chlorination of the aromatic ring; -121
NCc1cc2cccc(C(=O)O)c2[nH]1 + O[N+](=O)[O-] → NCc1cc2c([N+](=O)[O-])ccc(C(=O)O)c2[nH]1 + O: nitration of the aromatic ring with nitric acid; -127
NCc1cc2cccc(C(=O)O)c2[nH]1 + C → Cc1cccc2cc(CN)[nH]c12 + O=CO: exchange of groups with methane; 56
NCc1cc2cccc(C(F)(F)F)c2[nH]1 + C → Cc1cccc2cc(CN)[nH]c12 + FC(F)F: exchange of groups with methane; 26
NCc1cc2cccc(C(F)(F)F)c2[nH]1 + O[N+](=O)[O-] → NCc1[nH]c2c(C(F)(F)F)cccc2c1[N+](=O)[O-] + O: nitration of the aromatic ring with nitric acid; -134
NCc1cc2cccc(C(F)(F)F)c2[nH]1 + ClCl → NC(Cl)c1cc2cccc(C(F)(F)F)c2[nH]1 + Cl: chlorination of a saturated carbon; -136
NCc1cc2cccc(C(F)(F)F)c2[nH]1 + C → CN + Cc1cc2cccc(C(F)(F)F)c2[nH]1: exchange of groups with methane; 24
NCc1cc2cccc(C(F)(F)F)c2[nH]1 + O[N+](=O)[O-] → NCc1cc2cc([N+](=O)[O-])cc(C(F)(F)F)c2[nH]1 + O: nitration of the aromatic ring with nitric acid; -127
NCc1cc2cccc(C(F)(F)F)c2[nH]1 + ClCl → NCc1[nH]c2c(C(F)(F)F)cccc2c1Cl + Cl: chlorination of the aromatic ring; -116
NCc1cc2cccc(C(F)(F)F)c2[nH]1 + ClCl → NCc1cc2ccc(Cl)c(C(F)(F)F)c2[nH]1 + Cl: chlorination of the aromatic ring; -107
NCc1cc2cccc(C(N)=O)c2[nH]1 + ClCl → NCc1[nH]c2c(C(N)=O)cccc2c1Cl + Cl: chlorination of the aromatic ring; -118
NCc1cc2cccc(C(N)=O)c2[nH]1 + ClCl → NC(=O)c1cccc2cc(C(N)Cl)[nH]c12 + Cl: chlorination of a saturated carbon; -141
NCc1cc2cccc(C(N)=O)c2[nH]1 + C → CN + Cc1cc2cccc(C(N)=O)c2[nH]1: exchange of groups with methane; 17
NCc1cc2cccc(C(N)=O)c2[nH]1 + ClCl → NCc1cc2ccc(Cl)c(C(N)=O)c2[nH]1 + Cl: chlorination of the aromatic ring; -113
NCc1cc2cccc(C(N)=O)c2[nH]1 + O[N+](=O)[O-] → NCc1cc2c([N+](=O)[O-])ccc(C(N)=O)c2[nH]1 + O: nitration of the aromatic ring with nitric acid; -130
NCc1cc2cccc(C(N)=O)c2[nH]1 + O → N + NCc1cc2cccc(C(=O)O)c2[nH]1: hydrolysis of the C(=O)-N bond; 1
NCc1cc2cccc(C(N)=O)c2[nH]1 + O[N+](=O)[O-] → NCc1cc2ccc([N+](=O)[O-])c(C(N)=O)c2[nH]1 + O: nitration of the aromatic ring with nitric acid; -106
NCc1cc2cccc(C(N)=O)c2[nH]1 + C → Cc1cccc2cc(CN)[nH]c12 + NC=O: exchange of groups with methane; 50